Conformers (computed, gas phase, atoms numbered as in the SMILES, hydrogens last, ±0.1 kcal/mol):

**CP(C)C(F)(F)c1cc(F)cs1**

{"conformer": "1", "shape": "C1-P2-C4-F5 48°; P2-C4-C7-C8 54°", "energy_above_the_lowest_kcal_per_mol": 0.00}
{"conformer": "2", "shape": "C1-P2-C4-F5 174°; P2-C4-C7-C8 83°", "energy_above_the_lowest_kcal_per_mol": 0.86}

**CP(C)C(F)(F)c1cnoc1**

{"conformer": "1", "shape": "C1-P2-C4-F5 -169°; P2-C4-C7-C8 59°", "energy_above_the_lowest_kcal_per_mol": 0.00}
{"conformer": "2", "shape": "C1-P2-C4-F5 -70°; P2-C4-C7-C8 86°", "energy_above_the_lowest_kcal_per_mol": 0.86}

**CP(C)[C@@H](F)N(c1ccccc1)[C@@H](C=O)C(=O)O**

{"conformer": "1", "shape": "C1-P2-C4-F5 64°; P2-C4-N6-C7 139°; C4-N6-C7-C8 140°; C4-N6-C13-C14 132°; N6-C13-C14-O15 -25°", "energy_above_the_lowest_kcal_per_mol": 0.00}
{"conformer": "2", "shape": "C1-P2-C4-F5 50°; P2-C4-N6-C7 36°; C4-N6-C7-C8 -126°; C4-N6-C13-C14 147°; N6-C13-C14-O15 149°; hydrogen bond O18-H···O15 1.74 Å", "energy_above_the_lowest_kcal_per_mol": 3.62}
{"conformer": "3", "shape": "C1-P2-C4-F5 58°; P2-C4-N6-C7 -58°; C4-N6-C7-C8 -69°; C4-N6-C13-C14 -50°; N6-C13-C14-O15 131°", "energy_above_the_lowest_kcal_per_mol": 4.36}
{"conformer": "4", "shape": "C1-P2-C4-F5 51°; P2-C4-N6-C7 58°; C4-N6-C7-C8 -150°; C4-N6-C13-C14 -48°; N6-C13-C14-O15 -23°", "energy_above_the_lowest_kcal_per_mol": 5.44}
{"conformer": "5", "shape": "C1-P2-C4-F5 48°; P2-C4-N6-C7 39°; C4-N6-C7-C8 53°; C4-N6-C13-C14 147°; N6-C13-C14-O15 -122°", "energy_above_the_lowest_kcal_per_mol": 7.44}